Bonds broken and formed (computed, isolated molecules, 298.15 K, bond dissociation enthalpies in kcal/mol, ±0.6 kcal/mol)

CN(CCC(=O)O)N=O + chloromethane, CCl → acetic acid, CC(=O)O + CN(CCCl)N=O
Broken: C-C in CN(CCC(=O)O)N=O 94.2, C-Cl in chloromethane, CCl 83.6
Formed: C-C in acetic acid, CC(=O)O 93.8, C-Cl in CN(CCCl)N=O 84.8
ΔH = 177.8 - 178.6 = -0.8 kcal/mol

O=P(O)(O)OCC=CCCc1ccccc1 + methane, C → methylphosphonic acid, CP(=O)(O)O + OCC=CCCc1ccccc1
Broken: P-O in O=P(O)(O)OCC=CCCc1ccccc1 117.4, C-H in methane, C 104.7
Formed: P-C in methylphosphonic acid, CP(=O)(O)O 94.4, O-H in OCC=CCCc1ccccc1 106.6
ΔH = 222.1 - 201.0 = 21.1 kcal/mol

CS(=O)(=O)c1cccc(C=CCC2CC2)c1 + chlorine, ClCl → chlorocyclopropane, ClC1CC1 + CS(=O)(=O)c1cccc(C=CCCl)c1
Broken: C-C in CS(=O)(=O)c1cccc(C=CCC2CC2)c1 79.8, Cl-Cl in chlorine, ClCl 57.8
Formed: C-Cl in chlorocyclopropane, ClC1CC1 91.7, C-Cl in CS(=O)(=O)c1cccc(C=CCCl)c1 64.9
ΔH = 137.6 - 156.6 = -19.0 kcal/mol

CPc1ccc(C#N)cc1 + methane, C → CCPc1ccc(C#N)cc1 + hydrogen, [H][H]
Broken: C-H in CPc1ccc(C#N)cc1 98.4, C-H in methane, C 104.7
Formed: C-C in CCPc1ccc(C#N)cc1 86.2, H-H in hydrogen, [H][H] 104.1
ΔH = 203.1 - 190.3 = 12.8 kcal/mol